**Computed conformers (isolated molecules, atoms numbered as in the SMILES, hydrogens last, ±0.1 kcal/mol)**

C#C[C@@]1(CO)N[C@@H]2[C@@H](B(O)OC(F)F)[C@H](C)CN[C@@H]2C[C@@H]1N

conformer: shape, relative energy (kcal/mol)
- 1: C2-C3-C4-O5 61°; C3-C4-O5-H26 -57°; C7-C8-B9-O10 -12°; C8-B9-O10-H30 -13°; C8-B9-O11-C12 -180°; hydrogen bond O10-H···N6 1.85 Å, 0.00
- 2: C2-C3-C4-O5 -179°; C3-C4-O5-H26 -170°; C7-C8-B9-O10 -112°; C8-B9-O10-H30 5°; C8-B9-O11-C12 -178°; hydrogen bond N6-H···O5 2.30 Å, 2.72
- 3: C2-C3-C4-O5 -45°; C3-C4-O5-H26 61°; C7-C8-B9-O10 -133°; C8-B9-O10-H30 -175°; C8-B9-O11-C12 -154°; hydrogen bond N22-H···O5 2.21 Å, 4.69
- 4: C2-C3-C4-O5 59°; C3-C4-O5-H26 -60°; C7-C8-B9-O10 -130°; C8-B9-O10-H30 -179°; C8-B9-O11-C12 0°, 5.26

C#C[C@@]1(CO)N[C@H]2[C@@H](B(O)OC(F)F)[C@H](C)CN[C@@H]2C[C@@H]1N

- 1: C2-C3-C4-O5 74°; C3-C4-O5-H26 -165°; C7-C8-B9-O10 71°; C8-B9-O10-H30 180°; C8-B9-O11-C12 -4°; C2 on C3 equatorial; C4 on C3 axial; C8 on C7 equatorial; N18 on C19 equatorial; N22 on C21 equatorial; N6 on C7 equatorial; B9 on C8 axial; C16 on C15 axial; C20 on C19 equatorial, 0.00
- 2: C2-C3-C4-O5 62°; C3-C4-O5-H26 -64°; C7-C8-B9-O10 -109°; C8-B9-O10-H30 176°; C8-B9-O11-C12 173°; C2 on C3 equatorial; C4 on C3 axial; C8 on C7 equatorial; N18 on C19 equatorial; N22 on C21 equatorial; N6 on C7 equatorial; B9 on C8 axial; C16 on C15 axial; C20 on C19 equatorial, 0.13
- 3: C2-C3-C4-O5 63°; C3-C4-O5-H26 -64°; C7-C8-B9-O10 78°; C8-B9-O10-H30 -170°; C8-B9-O11-C12 -170°; C2 on C3 equatorial; C4 on C3 axial; C8 on C7 equatorial; N18 on C19 equatorial; N22 on C21 equatorial; N6 on C7 equatorial; B9 on C8 axial; C16 on C15 axial; C20 on C19 equatorial, 1.12
- 4: C2-C3-C4-O5 62°; C3-C4-O5-H26 -67°; C7-C8-B9-O10 -102°; C8-B9-O10-H30 168°; C8-B9-O11-C12 169°, 2.03
- 5: C2-C3-C4-O5 70°; C3-C4-O5-H26 -171°; C7-C8-B9-O10 91°; C8-B9-O10-H30 0°; C8-B9-O11-C12 30°, 8.20